Proton affinities (computed, gas phase, 298.15 K, ±0.02 eV)

CSCC=CO:

{"ion_formed": "C[SH+]CC=CO", "atom": "S", "proton_affinity_ev": 8.885}

CSCC=CP(C)C:

{"ion_formed": "CSCC=C[PH+](C)C", "atom": "P", "proton_affinity_ev": 9.929}
{"ion_formed": "C[SH+]CC=CP(C)C", "atom": "S", "proton_affinity_ev": 8.870}

CSCC=C[N+](=O)[O-]:

{"ion_formed": "C[SH+]CC=C[N+](=O)[O-]", "atom": "S", "proton_affinity_ev": 8.496}

C[Si](C)(C)CC=CCN:

{"ion_formed": "C[Si](C)(C)CC=CC[NH3+]", "atom": "N", "proton_affinity_ev": 9.747}